# Conformers, computed (gas phase, atoms numbered as in the SMILES, hydrogens last, machine-learned potential, ±0.4 kJ/mol)

## N[C@@H]1O[C@H](Oc2ccc(C(F)(F)F)c(C=O)n2)O[C@@H]1SC(F)(F)F

conformer	shape	relative energy (kJ/mol)
1	H25-N1-C2-O3 47°; O3-C4-O5-C6 177°; C4-O5-C6-C7 164°; C8-C9-C10-F11 122°; C9-C14-C15-O16 173°	0.00
2	H25-N1-C2-O3 59°; O3-C4-O5-C6 169°; C4-O5-C6-C7 175°; C8-C9-C10-F11 118°; C9-C14-C15-O16 2°	1.62
3	H25-N1-C2-O3 60°; O3-C4-O5-C6 74°; C4-O5-C6-C7 -174°; C8-C9-C10-F11 117°; C9-C14-C15-O16 2°	4.24
4	H25-N1-C2-O3 -66°; O3-C4-O5-C6 78°; C4-O5-C6-C7 -175°; C8-C9-C10-F11 -1°; C9-C14-C15-O16 -175°	7.59

## N[C@@H]1O[C@H](Oc2ccc(C(F)(F)F)c(C=O)n2)O[C@H]1SC(F)(F)F

conformer	shape	relative energy (kJ/mol)
1	H25-N1-C2-O3 -68°; O3-C4-O5-C6 168°; C4-O5-C6-C7 175°; C8-C9-C10-F11 -3°; C9-C14-C15-O16 7°	0.00
2	H25-N1-C2-O3 56°; O3-C4-O5-C6 164°; C4-O5-C6-C7 -178°; C8-C9-C10-F11 -119°; C9-C14-C15-O16 2°	0.68
3	H25-N1-C2-O3 53°; O3-C4-O5-C6 165°; C4-O5-C6-C7 179°; C8-C9-C10-F11 116°; C9-C14-C15-O16 4°	2.85
4	H25-N1-C2-O3 55°; O3-C4-O5-C6 80°; C4-O5-C6-C7 -180°; C8-C9-C10-F11 119°; C9-C14-C15-O16 -2°	4.26
5	H25-N1-C2-O3 49°; O3-C4-O5-C6 -64°; C4-O5-C6-C7 -180°; C8-C9-C10-F11 -113°; C9-C14-C15-O16 -12°	5.56

## N[C@@H]1O[C@@H]1NC(=O)c1ncno1

conformer	shape	relative energy (kJ/mol)
1	H13-N1-C2-O3 13°; O3-C4-N5-C6 103°; C4-N5-C6-O7 -2°; N5-C6-C8-N9 2°	0.00
2	H13-N1-C2-O3 -57°; O3-C4-N5-C6 115°; C4-N5-C6-O7 2°; N5-C6-C8-N9 1°	1.88
3	H13-N1-C2-O3 -77°; O3-C4-N5-C6 165°; C4-N5-C6-O7 8°; N5-C6-C8-N9 0°	2.11
4	H13-N1-C2-O3 -55°; O3-C4-N5-C6 113°; C4-N5-C6-O7 3°; N5-C6-C8-N9 -179°	10.77

## N[C@@H]1O[C@H]1NC(=O)c1ncno1

conformer	shape	relative energy (kJ/mol)
1	H13-N1-C2-O3 41°; O3-C4-N5-C6 -124°; C4-N5-C6-O7 -6°; N5-C6-C8-N9 -2°	0.00
2	H13-N1-C2-O3 41°; O3-C4-N5-C6 -120°; C4-N5-C6-O7 -5°; N5-C6-C8-N9 179°	10.49
3	H13-N1-C2-O3 61°; O3-C4-N5-C6 -123°; C4-N5-C6-O7 -6°; N5-C6-C8-N9 -1°	11.38
4	H13-N1-C2-O3 -82°; O3-C4-N5-C6 -92°; C4-N5-C6-O7 165°; N5-C6-C8-N9 -24°	19.13

## N[C@@H]1O[C@@H]2[C@@H](CO)C[C@@H]2CS1

conformer	shape	relative energy (kJ/mol)
1	H12-N1-C2-O3 -60°; C4-C5-C6-O7 54°; C5-C6-O7-H19 -180°	0.00
2	H12-N1-C2-O3 61°; C4-C5-C6-O7 -71°; C5-C6-O7-H19 45°	2.03
3	H12-N1-C2-O3 -60°; C4-C5-C6-O7 175°; C5-C6-O7-H19 -61°	3.98
4	H12-N1-C2-O3 61°; C4-C5-C6-O7 -69°; C5-C6-O7-H19 -180°	5.77
5	H12-N1-C2-O3 58°; C4-C5-C6-O7 -68°; C5-C6-O7-H19 -176°; N1 on C2 equatorial; C5 on C4 axial; C8 on C9 axial	10.86

## N[C@@H]1O[C@@H]2[C@H](CO)C[C@@H]2CS1

conformer	shape	relative energy (kJ/mol)
1	H12-N1-C2-O3 -58°; C4-C5-C6-O7 -56°; C5-C6-O7-H19 64°; hydrogen bond O7-H···O3 2.03 Å	0.00
2	H12-N1-C2-O3 -156°; C4-C5-C6-O7 69°; C5-C6-O7-H19 -66°; hydrogen bond O7-H···O3 2.14 Å	9.38
3	H12-N1-C2-O3 -59°; C4-C5-C6-O7 -173°; C5-C6-O7-H19 -180°	11.91
4	H12-N1-C2-O3 -59°; C4-C5-C6-O7 -176°; C5-C6-O7-H19 63°	12.97
5	H12-N1-C2-O3 65°; C4-C5-C6-O7 75°; C5-C6-O7-H19 -168°	14.37